## Calculated reaction thermochemistry (isolated molecules, 298.15 K, machine-learned potential, ±0.03 eV)

| reaction | reaction enthalpy (eV) | ΔG (eV) |
| --- | --- | --- |
| Cc1ccc(C(=O)CS(C)=O)cc1 + C#N -> Cc1ccc(C(O)(C#N)CS(C)=O)cc1 | -0.417 | 0.077 |